Bonds broken and formed (computed, isolated molecules, 298.15 K, bond dissociation enthalpies in kcal/mol, from a machine-learned potential, ±0.6 kcal/mol)

CC(=O)c1coc(C(N)=O)n1 + CCl → C + NC(=O)c1nc(C(=O)CCl)co1
Broken: H-C in CC(=O)c1coc(C(N)=O)n1 95.8, C-Cl in CCl 83.6
Formed: H-C in C 104.7, C-Cl in NC(=O)c1nc(C(=O)CCl)co1 74.1
ΔH = 179.4 - 178.8 = 0.6 kcal/mol